# Enthalpies of isomers of C9H10N2O3, computed (isolated molecules, 298.15 K, ±0.2 kcal/mol)

isomer	enthalpy above the lowest of these (kcal/mol)
O=C(O)[C@H](N[C@@H]1CO1)c1ccncc1	1.3
O=C(O)[C@H](N[C@H]1CO1)c1ccncc1	0.0